**Calculated isomers of C8H9NO5 (gas phase, 298.15 K, from a machine-learned potential, ±0.2 kcal/mol)**

isomer	enthalpy above the lowest of these (kcal/mol)
CC(=O)O[C@H]1C(=O)NC(=O)[C@H]1[C@H]1CO1	2.1
CC(=O)O[C@H]1C(=O)NC(=O)[C@H]1[C@@H]1CO1	2.1
CC(=O)O[C@H]1C(=O)NC(=O)[C@@H]1[C@@H]1CO1	0.8
CC(=O)O[C@H]1C(=O)NC(=O)[C@@H]1[C@H]1CO1	0.0